## Calculated bonds broken and formed (gas phase, 298.15 K, bond dissociation enthalpies in kJ/mol, machine-learned potential, ±2 kJ/mol)

C#Cc1ccc2ccc(C=C)cc2n1 + [H][H] → C#C + C=Cc1ccc2cccnc2c1: ΔH -13.1 kJ/mol
  broken: C-C in C#Cc1ccc2ccc(C=C)cc2n1 552.9, H-H in [H][H] 435.4
  formed: C-H in C#C 557.2, C-H in C=Cc1ccc2cccnc2c1 444.2